Conformers (computed, isolated molecules, atoms numbered as in the SMILES, hydrogens last, ±0.004 eV)

CN([C@H]1CCC[C@H]2c3scnc3[C@H]2C1)[C@@H]1CCCO[C@@H]1Br:

{"conformer": "1", "shape": "C1-N2-C3-C4 -35°; C1-N2-C15-C16 -162°; N2 on C15 equatorial; Br21 on C20 axial", "relative_energy_ev": 0.000}
{"conformer": "2", "shape": "C1-N2-C3-C4 154°; C1-N2-C15-C16 20°; N2 on C15 equatorial; Br21 on C20 axial", "relative_energy_ev": 0.018}
{"conformer": "3", "shape": "C1-N2-C3-C4 -176°; C1-N2-C15-C16 50°; N2 on C15 equatorial; Br21 on C20 axial", "relative_energy_ev": 0.022}
{"conformer": "4", "shape": "C1-N2-C3-C4 52°; C1-N2-C15-C16 28°; N2 on C15 equatorial; Br21 on C20 axial", "relative_energy_ev": 0.025}
{"conformer": "5", "shape": "C1-N2-C3-C4 -59°; C1-N2-C15-C16 -58°; N2 on C15 equatorial; Br21 on C20 axial", "relative_energy_ev": 0.059}

CN([C@H]1CCC[C@H]2c3scnc3[C@@H]2C1)[C@H]1CCCO[C@H]1Br:

{"conformer": "1", "shape": "C1-N2-C3-C4 -65°; C1-N2-C15-C16 57°; N2 on C15 equatorial; Br21 on C20 axial", "relative_energy_ev": 0.000}
{"conformer": "2", "shape": "C1-N2-C3-C4 -164°; C1-N2-C15-C16 -25°; N2 on C15 equatorial; Br21 on C20 axial", "relative_energy_ev": 0.109}
{"conformer": "3", "shape": "C1-N2-C3-C4 149°; C1-N2-C15-C16 175°; N2 on C15 equatorial; Br21 on C20 axial", "relative_energy_ev": 0.110}
{"conformer": "4", "shape": "C1-N2-C3-C4 -94°; C1-N2-C15-C16 163°; N2 on C15 equatorial; Br21 on C20 axial", "relative_energy_ev": 0.155}
{"conformer": "5", "shape": "C1-N2-C3-C4 88°; C1-N2-C15-C16 40°; N2 on C15 equatorial; Br21 on C20 axial", "relative_energy_ev": 0.218}

C=CO[C@H](/C=C/C)c1ccco1:

{"conformer": "1", "shape": "C1-C2-O3-C4 -3°; C2-O3-C4-C5 -162°; O3-C4-C5-C6 -129°; O3-C4-C8-C9 39°", "relative_energy_ev": 0.000}
{"conformer": "2", "shape": "C1-C2-O3-C4 1°; C2-O3-C4-C5 -79°; O3-C4-C5-C6 128°; O3-C4-C8-C9 -109°", "relative_energy_ev": 0.028}
{"conformer": "3", "shape": "C1-C2-O3-C4 8°; C2-O3-C4-C5 -82°; O3-C4-C5-C6 -5°; O3-C4-C8-C9 -109°", "relative_energy_ev": 0.044}
{"conformer": "4", "shape": "C1-C2-O3-C4 7°; C2-O3-C4-C5 -83°; O3-C4-C5-C6 -2°; O3-C4-C8-C9 2°", "relative_energy_ev": 0.047}
{"conformer": "5", "shape": "C1-C2-O3-C4 -164°; C2-O3-C4-C5 -173°; O3-C4-C5-C6 119°; O3-C4-C8-C9 -115°", "relative_energy_ev": 0.061}

C=CO[C@H](/C=C\C)c1ccco1:

{"conformer": "1", "shape": "C1-C2-O3-C4 1°; C2-O3-C4-C5 -78°; O3-C4-C5-C6 134°; O3-C4-C8-C9 -111°", "relative_energy_ev": 0.000}
{"conformer": "2", "shape": "C1-C2-O3-C4 0°; C2-O3-C4-C5 -164°; O3-C4-C5-C6 122°; O3-C4-C8-C9 -125°", "relative_energy_ev": 0.014}
{"conformer": "3", "shape": "C1-C2-O3-C4 4°; C2-O3-C4-C5 -74°; O3-C4-C5-C6 -39°; O3-C4-C8-C9 112°", "relative_energy_ev": 0.015}
{"conformer": "4", "shape": "C1-C2-O3-C4 -173°; C2-O3-C4-C5 -68°; O3-C4-C5-C6 132°; O3-C4-C8-C9 8°", "relative_energy_ev": 0.046}
{"conformer": "5", "shape": "C1-C2-O3-C4 -167°; C2-O3-C4-C5 -173°; O3-C4-C5-C6 126°; O3-C4-C8-C9 -115°", "relative_energy_ev": 0.055}

C=C(CCS)[C@H]1C[C@H](S(=O)(=O)c2nc(CO)ns2)[C@H](OC)CN1:

{"conformer": "1", "shape": "C1-C2-C3-C4 120°; C2-C3-C4-S5 -179°; C3-C4-S5-H30 64°; C1-C2-C6-C7 14°; C7-C8-S9-O10 -173°; C2 on C6 axial; S9 on C8 equatorial; O20 on C19 axial", "relative_energy_ev": 0.000}
{"conformer": "2", "shape": "C1-C2-C3-C4 -120°; C2-C3-C4-S5 56°; C3-C4-S5-H30 169°; C1-C2-C6-C7 -139°; C7-C8-S9-O10 -39°; C2 on C6 axial; S9 on C8 equatorial; O20 on C19 axial", "relative_energy_ev": 0.028}
{"conformer": "3", "shape": "C1-C2-C3-C4 -10°; C2-C3-C4-S5 -175°; C3-C4-S5-H30 -61°; C1-C2-C6-C7 -128°; C7-C8-S9-O10 -83°; C2 on C6 equatorial; S9 on C8 axial; O20 on C19 equatorial; hydrogen bond O16-H···N17 2.17 Å", "relative_energy_ev": 0.073}
{"conformer": "4", "shape": "C1-C2-C3-C4 -122°; C2-C3-C4-S5 173°; C3-C4-S5-H30 71°; C1-C2-C6-C7 -130°; C7-C8-S9-O10 -86°; C2 on C6 equatorial; S9 on C8 axial; O20 on C19 equatorial", "relative_energy_ev": 0.074}
{"conformer": "5", "shape": "C1-C2-C3-C4 -116°; C2-C3-C4-S5 179°; C3-C4-S5-H30 61°; C1-C2-C6-C7 -143°; C7-C8-S9-O10 -173°; C2 on C6 axial; S9 on C8 equatorial; O20 on C19 axial", "relative_energy_ev": 0.119}

C=C(CCS)[C@H]1C[C@H](S(=O)(=O)c2nc(CO)ns2)[C@@H](OC)CN1:

{"conformer": "1", "shape": "C1-C2-C3-C4 8°; C2-C3-C4-S5 -178°; C3-C4-S5-H30 -61°; C1-C2-C6-C7 12°; C7-C8-S9-O10 -84°; C2 on C6 axial; S9 on C8 equatorial; O20 on C19 equatorial", "relative_energy_ev": 0.000}
{"conformer": "2", "shape": "C1-C2-C3-C4 -105°; C2-C3-C4-S5 -81°; C3-C4-S5-H30 -74°; C1-C2-C6-C7 -132°; C7-C8-S9-O10 176°; C2 on C6 equatorial; S9 on C8 axial; O20 on C19 axial; hydrogen bond O16-H···N17 2.18 Å", "relative_energy_ev": 0.087}
{"conformer": "3", "shape": "C1-C2-C3-C4 -120°; C2-C3-C4-S5 60°; C3-C4-S5-H30 70°; C1-C2-C6-C7 -24°; C7-C8-S9-O10 174°; C2 on C6 equatorial; S9 on C8 axial; O20 on C19 axial", "relative_energy_ev": 0.089}
{"conformer": "4", "shape": "C1-C2-C3-C4 -10°; C2-C3-C4-S5 -174°; C3-C4-S5-H30 -62°; C1-C2-C6-C7 -127°; C7-C8-S9-O10 -80°; C2 on C6 equatorial; S9 on C8 axial; O20 on C19 axial", "relative_energy_ev": 0.089}
{"conformer": "5", "shape": "C1-C2-C3-C4 -122°; C2-C3-C4-S5 176°; C3-C4-S5-H30 70°; C1-C2-C6-C7 -129°; C7-C8-S9-O10 -81°; C2 on C6 equatorial; S9 on C8 axial; O20 on C19 axial", "relative_energy_ev": 0.141}